Relaxed molecules: computed positions (Å); atoms in the order of the SMILES, hydrogens last

atom x y z
C1 1.48 0.60 -2.49
C2 1.83 0.72 -1.21
C3 1.99 2.05 -0.53
C4 2.14 -0.49 -0.36
C5 1.37 -0.51 0.95
S6 2.16 -0.44 2.37
C7 -0.11 -0.58 0.87
C8 -0.89 -0.18 1.96
C9 -2.27 -0.25 1.90
C10 -2.89 -0.74 0.75
C11 -4.32 -0.82 0.69
N12 -5.48 -0.88 0.63
C13 -2.13 -1.14 -0.34
C14 -0.74 -1.05 -0.28
H15 1.30 1.47 -3.10
H16 1.38 -0.37 -2.96
H17 2.99 2.14 -0.10
H18 1.28 2.16 0.28
H19 1.83 2.86 -1.24
H20 1.93 -1.40 -0.92
H21 3.20 -0.50 -0.11
H22 -0.40 0.19 2.85
H23 -2.87 0.06 2.74
H24 -2.61 -1.51 -1.23
H25 -0.17 -1.36 -1.14

SMILES: C=C(C)CC(=S)c1ccc(C#N)cc1

---

atom x y z
O1 -2.25 1.15 -2.31
C2 -1.91 0.00 -2.45
O3 -2.07 -0.66 -3.62
C4 -1.29 -0.88 -1.40
C5 -0.89 -0.12 -0.18
C6 0.32 -0.22 0.37
C7 0.72 0.51 1.59
C8 1.65 -0.15 2.59
C9 2.12 1.01 1.79
Br10 3.45 0.76 0.44
H11 -2.49 -0.04 -4.23
H12 -2.05 -1.64 -1.16
H13 -0.45 -1.41 -1.84
H14 -1.64 0.53 0.26
H15 1.07 -0.86 -0.08
H16 -0.05 1.16 2.00
H17 1.48 0.00 3.64
H18 2.03 -1.12 2.31
H19 2.26 1.97 2.27

SMILES: O=C(O)C/C=C/[C@H]1C[C@H]1Br